Vibrations (calculated, isolated molecules, harmonic)

COc1ccc(/C=C/[C@@H]2S[C@H](C(N)=O)N[C@@H]2Cl)cc1, C13H15ClN2O2S

Harmonic vibrations (cm^-1): 16, 30, 34, 58, 71, 83, 101, 105, 168, 181, 192, 215, 260, 263, 290, 310, 359, 393, 403, 428, 433, 446, 467, 490, 514, 526, 548, 563, 606, 624, 651, 673, 708, 730, 751, 774, 806, 818, 836, 858, 868, 892, 939, 948, 977, 992, 1014, 1028, 1060, 1082, 1115, 1130, 1148, 1159, 1183, 1197, 1201, 1214, 1217, 1243, 1256, 1279, 1293, 1312, 1327, 1336, 1343, 1355, 1384, 1394, 1454, 1456, 1480, 1507, 1518, 1555, 1617, 1623, 1660, 1699, 1763, 3023, 3072, 3074, 3092, 3134, 3140, 3161, 3174, 3185, 3194, 3208, 3222, 3519, 3570, 3702
Zero-point energy: 703 kJ/mol
Entropy at 298.15 K (vibrations below 60 cm^-1 counted as 60): 585.2 J/(mol K)
Rotational constants (GHz): 0.981, 0.105, 0.103

COc1ccc(/C=C/[C@@H]2S[C@H](C(N)=O)N[C@H]2Cl)cc1, C13H15ClN2O2S

Harmonic vibrations (cm^-1): 15, 22, 35, 46, 69, 72, 105, 114, 150, 178, 187, 207, 256, 261, 268, 304, 347, 362, 390, 397, 407, 429, 443, 492, 501, 530, 550, 582, 620, 646, 652, 709, 722, 735, 748, 760, 806, 820, 837, 852, 869, 886, 948, 968, 976, 980, 993, 1028, 1048, 1081, 1108, 1118, 1132, 1167, 1183, 1197, 1206, 1214, 1227, 1239, 1248, 1269, 1291, 1322, 1325, 1334, 1342, 1359, 1382, 1398, 1444, 1456, 1480, 1507, 1517, 1555, 1612, 1623, 1660, 1696, 1766, 3024, 3046, 3093, 3116, 3134, 3138, 3160, 3166, 3174, 3188, 3207, 3221, 3553, 3582, 3725
Zero-point energy: 702 kJ/mol
Entropy at 298.15 K (vibrations below 60 cm^-1 counted as 60): 591.4 J/(mol K)
Rotational constants (GHz): 0.621, 0.114, 0.103

COc1ccc(/C=N/O)c(P(C)C)n1, C9H13N2O2P

Harmonic vibrations (cm^-1): 24, 49, 93, 115, 117, 133, 137, 193, 197, 207, 228, 230, 260, 274, 306, 339, 383, 408, 423, 475, 504, 509, 636, 660, 675, 698, 728, 779, 834, 849, 854, 887, 901, 930, 975, 977, 992, 1010, 1069, 1080, 1156, 1184, 1209, 1250, 1281, 1298, 1306, 1321, 1359, 1383, 1432, 1460, 1470, 1471, 1472, 1484, 1494, 1508, 1520, 1596, 1641, 1671, 3032, 3033, 3052, 3125, 3125, 3129, 3131, 3131, 3150, 3170, 3206, 3222, 3843
Zero-point energy: 559 kJ/mol
Entropy at 298.15 K (vibrations below 60 cm^-1 counted as 60): 517.5 J/(mol K)
Rotational constants (GHz): 0.769, 0.443, 0.304

COc1ccc(/C=N\O)c(P(C)C)n1, C9H13N2O2P

Harmonic vibrations (cm^-1): 36, 42, 70, 120, 130, 136, 164, 190, 195, 208, 233, 244, 251, 283, 300, 369, 400, 432, 440, 458, 542, 589, 650, 675, 695, 720, 737, 776, 835, 841, 858, 886, 908, 922, 928, 938, 974, 1000, 1070, 1078, 1167, 1184, 1208, 1252, 1283, 1316, 1329, 1340, 1346, 1376, 1408, 1456, 1459, 1463, 1474, 1478, 1494, 1506, 1510, 1602, 1629, 1690, 3030, 3038, 3053, 3119, 3127, 3130, 3130, 3141, 3156, 3168, 3217, 3239, 3841
Zero-point energy: 560 kJ/mol
Entropy at 298.15 K (vibrations below 60 cm^-1 counted as 60): 513.5 J/(mol K)
Rotational constants (GHz): 0.747, 0.510, 0.323

COc1ccc(C=O)c(C)c1, C9H10O2

Harmonic vibrations (cm^-1): 68, 101, 169, 198, 200, 221, 257, 259, 335, 339, 402, 462, 479, 566, 596, 648, 727, 740, 792, 820, 889, 955, 958, 1020, 1023, 1064, 1088, 1150, 1182, 1196, 1221, 1236, 1277, 1320, 1356, 1423, 1432, 1456, 1481, 1484, 1497, 1508, 1517, 1540, 1616, 1662, 1745, 2907, 3028, 3052, 3099, 3126, 3136, 3163, 3171, 3192, 3227
Zero-point energy: 447 kJ/mol
Entropy at 298.15 K (vibrations below 60 cm^-1 counted as 60): 414.5 J/(mol K)
Rotational constants (GHz): 2.823, 0.651, 0.532

COc1ccc(C[C@@H](F)[C@@H]2[C@@H](C)NC[C@@H]2S(N)(=O)=O)s1, C12H19FN2O3S2

Harmonic vibrations (cm^-1): 23, 30, 42, 53, 60, 86, 105, 122, 139, 153, 180, 202, 220, 231, 259, 268, 273, 293, 314, 334, 350, 363, 395, 430, 438, 460, 492, 503, 516, 531, 542, 563, 613, 623, 664, 685, 727, 743, 756, 766, 800, 829, 867, 880, 889, 904, 935, 978, 987, 1005, 1023, 1045, 1057, 1071, 1082, 1113, 1133, 1138, 1150, 1173, 1179, 1181, 1188, 1190, 1229, 1242, 1249, 1265, 1280, 1285, 1296, 1313, 1342, 1349, 1369, 1376, 1384, 1391, 1406, 1412, 1432, 1450, 1472, 1481, 1500, 1503, 1509, 1512, 1529, 1550, 1609, 1619, 2991, 3018, 3022, 3029, 3032, 3058, 3085, 3092, 3092, 3103, 3116, 3122, 3133, 3166, 3212, 3234, 3432, 3545, 3606
Zero-point energy: 830 kJ/mol
Entropy at 298.15 K (vibrations below 60 cm^-1 counted as 60): 616.2 J/(mol K)
Rotational constants (GHz): 0.444, 0.190, 0.173